Geometry and vibrations (computed, gas phase, Å, at the energy minimum)

COC(=O)C[C@]1(N)C[C@H](OC)C1, C8H15NO3

Harmonic vibrations (cm^-1): 24, 58, 81, 102, 146, 154, 173, 195, 238, 271, 298, 313, 345, 367, 389, 427, 480, 503, 592, 648, 721, 780, 841, 878, 903, 924, 942, 976, 990, 1024, 1037, 1054, 1086, 1139, 1169, 1181, 1186, 1188, 1207, 1222, 1226, 1242, 1258, 1295, 1300, 1323, 1345, 1384, 1400, 1456, 1464, 1479, 1480, 1494, 1497, 1500, 1509, 1516, 1654, 1785, 2997, 3038, 3042, 3053, 3058, 3066, 3067, 3088, 3133, 3139, 3140, 3148, 3182, 3486, 3576
Zero-point energy: 610.6 kJ/mol
Entropy at 298.15 K (vibrations below 60 cm^-1 counted as 60): 475.4 J/(mol K)
Rotational constants (GHz): 2.046, 0.421, 0.401

27
COC(=O)C[C@]1(N)C[C@H](OC)C1
C -3.164 -1.014 -3.007
H 2.133 1.073 -0.461
H 1.383 -2.429 -0.139
H 1.437 3.433 3.251
N 0.762 -1.879 0.442
H 1.718 0.002 2.358
H 0.720 -0.982 -2.175
H 0.158 0.637 -1.825
H -0.399 1.288 0.577
O -1.947 -1.415 -0.732
H 1.483 1.779 3.904
C 1.153 2.401 3.067
H -0.699 -0.093 1.672
H -3.242 -2.092 -2.896
C 2.010 0.212 0.195
H 0.063 2.337 2.993
C 0.024 0.383 1.016
C 0.670 -0.516 -0.065
C 1.447 0.675 1.541
O 1.770 2.002 1.864
H -3.420 -0.713 -4.016
H -0.154 -2.309 0.408
O -1.809 -0.591 -2.812
H 2.912 -0.396 0.195
H -3.817 -0.534 -2.283
C 0.117 -0.396 -1.476
C -1.310 -0.864 -1.596

COC(=O)CC1(OC(=O)[C@@H]2CCCCO2)CCCC1, C14H22O5

Harmonic vibrations (cm^-1): 18, 30, 41, 62, 70, 82, 100, 102, 143, 149, 161, 200, 217, 225, 246, 268, 299, 330, 350, 365, 411, 429, 449, 455, 529, 544, 582, 646, 671, 692, 745, 765, 797, 827, 833, 837, 860, 878, 881, 900, 910, 934, 946, 958, 971, 986, 1012, 1039, 1054, 1063, 1064, 1072, 1087, 1126, 1135, 1147, 1153, 1185, 1203, 1205, 1220, 1238, 1240, 1244, 1265, 1280, 1292, 1297, 1299, 1322, 1324, 1333, 1341, 1349, 1368, 1372, 1381, 1383, 1390, 1397, 1415, 1474, 1480, 1480, 1487, 1488, 1495, 1497, 1498, 1499, 1501, 1511, 1523, 1786, 1792, 2977, 3007, 3027, 3038, 3040, 3048, 3061, 3062, 3066, 3074, 3086, 3088, 3092, 3097, 3101, 3109, 3120, 3135, 3149, 3151, 3155, 3178
Zero-point energy: 930.4 kJ/mol
Entropy at 298.15 K (vibrations below 60 cm^-1 counted as 60): 590.9 J/(mol K)
Rotational constants (GHz): 0.489, 0.321, 0.240

41
COC(=O)CC1(OC(=O)[C@@H]2CCCCO2)CCCC1
H 3.871 0.797 2.421
O 0.000 0.526 -0.375
C -0.230 1.945 -2.368
H -2.184 1.029 -2.200
C 1.854 2.036 -0.862
H -1.056 -4.334 0.110
H -0.132 3.806 -0.383
H -1.265 -2.541 -1.566
H -2.293 -2.367 2.091
H 0.145 2.885 -2.781
C 2.324 1.768 0.545
H 2.374 1.386 -1.560
H 2.060 3.078 -1.098
H 0.569 -3.403 1.917
H 0.841 -2.585 -0.292
C -1.286 -2.288 -0.505
O 2.257 2.551 1.458
C -1.745 2.025 -2.142
C -1.569 -3.139 1.822
H -2.231 2.633 -2.902
H -0.068 -2.282 3.134
C 3.111 0.136 2.013
O 2.789 0.516 0.671
C 0.502 -0.598 -0.891
H 0.081 1.139 -3.025
H 2.219 0.177 2.631
H 3.480 -0.881 1.945
O 1.142 -0.685 -1.909
C -1.922 2.608 -0.717
H -1.989 -1.463 -0.364
C -0.173 -2.615 2.103
C 0.099 -1.808 -0.075
H -2.723 -3.782 0.105
H -0.413 2.636 0.902
H -2.474 1.911 -0.089
C -0.500 2.801 -0.169
C 0.347 1.814 -0.963
H -2.474 3.545 -0.723
H -1.763 -4.011 2.448
C -1.703 -3.483 0.344
O 0.130 -1.483 1.300

COC(=O)C[C@@H]1CC[C@@H](/C=N\O)S1, C8H13NO3S

Harmonic vibrations (cm^-1): 20, 24, 35, 78, 108, 152, 170, 180, 196, 217, 271, 281, 354, 368, 403, 441, 480, 545, 566, 595, 635, 676, 756, 780, 859, 891, 907, 919, 936, 943, 1016, 1022, 1031, 1090, 1119, 1138, 1158, 1186, 1193, 1214, 1223, 1249, 1270, 1278, 1307, 1330, 1337, 1365, 1377, 1405, 1410, 1464, 1480, 1490, 1497, 1499, 1509, 1706, 1791, 3032, 3042, 3053, 3067, 3077, 3102, 3103, 3116, 3136, 3149, 3172, 3182, 3848
Zero-point energy: 556.4 kJ/mol
Entropy at 298.15 K (vibrations below 60 cm^-1 counted as 60): 495.3 J/(mol K)
Rotational constants (GHz): 2.523, 0.255, 0.246

26
COC(=O)C[C@@H]1CC[C@@H](/C=N\O)S1
C -1.326 -0.802 -0.814
C 1.556 0.878 1.019
C -2.649 -0.399 -0.214
H 5.950 0.639 -0.819
O -2.834 -0.098 0.939
N 4.867 -0.267 0.387
H 1.948 1.885 1.154
H -0.384 -1.124 1.080
H -0.587 1.274 1.152
C 0.144 0.863 0.458
H -4.911 0.928 -0.232
O 4.998 0.611 -0.701
C 2.431 0.093 0.038
O -3.624 -0.428 -1.135
H -1.411 -1.852 -1.104
H 0.107 1.442 -0.469
C -4.921 -0.080 -0.637
H 1.566 0.379 1.992
C 3.646 -0.475 0.690
S 1.366 -1.272 -0.570
H -1.167 -0.242 -1.736
H 2.715 0.712 -0.807
C -0.173 -0.595 0.151
H 3.506 -1.153 1.524
H -5.587 -0.144 -1.490
H -5.225 -0.774 0.142

COC(=O)C[C@@H]1CC[C@H](/C=N/O)S1, C8H13NO3S

Harmonic vibrations (cm^-1): 22, 33, 54, 85, 126, 148, 161, 185, 200, 234, 258, 297, 354, 360, 397, 406, 445, 482, 548, 585, 612, 682, 732, 776, 850, 898, 918, 945, 954, 974, 987, 1014, 1048, 1079, 1110, 1152, 1157, 1186, 1198, 1212, 1226, 1232, 1254, 1274, 1284, 1308, 1350, 1354, 1373, 1404, 1445, 1460, 1480, 1492, 1497, 1501, 1509, 1697, 1791, 3042, 3057, 3061, 3067, 3089, 3096, 3104, 3109, 3115, 3122, 3149, 3184, 3844
Zero-point energy: 555.3 kJ/mol
Entropy at 298.15 K (vibrations below 60 cm^-1 counted as 60): 496.2 J/(mol K)
Rotational constants (GHz): 1.771, 0.267, 0.259

26
COC(=O)C[C@@H]1CC[C@H](/C=N/O)S1
H -0.471 1.527 -1.135
C 1.424 -0.119 -0.215
O 3.167 1.430 0.062
N -3.495 -2.384 1.633
H -1.187 0.511 1.026
S -0.526 -2.056 -0.488
H 4.514 2.176 -1.332
H 3.397 3.368 -0.648
H -1.705 -1.609 2.296
C 3.998 2.489 -0.429
H 2.100 -0.963 -0.069
C -0.876 0.516 -1.111
C -1.735 0.255 0.117
H 0.610 -0.704 -2.107
O -3.642 -2.784 2.968
H -2.656 0.838 0.112
H 4.704 2.696 0.366
C 0.250 -0.517 -1.098
C -2.397 -1.760 1.470
O 2.080 1.484 -1.900
C 2.231 1.011 -0.802
H -1.477 0.379 -2.011
H -4.481 -3.248 2.954
C -2.051 -1.239 0.122
H -2.866 -1.466 -0.563
H 1.091 0.170 0.783